# Conformers (computed, isolated molecules, atoms numbered as in the SMILES, hydrogens last, ±0.1 kcal/mol)

## CC(=O)NCC=O

conformer: shape | energy above the lowest (kcal/mol)
- 1: C1-C2-N4-C5 -180°; C2-N4-C5-C6 180°; N4-C5-C6-O7 0° | 0.00
- 2: C1-C2-N4-C5 178°; C2-N4-C5-C6 -177°; N4-C5-C6-O7 0° | 0.23
- 3: C1-C2-N4-C5 179°; C2-N4-C5-C6 -79°; N4-C5-C6-O7 -156° | 2.40
- 4: C1-C2-N4-C5 2°; C2-N4-C5-C6 179°; N4-C5-C6-O7 0° | 4.16
- 5: C1-C2-N4-C5 1°; C2-N4-C5-C6 76°; N4-C5-C6-O7 -157° | 5.57

## CO[C@H](Oc1ccccc1)c1cnc(SC)cn1

- 1: C1-O2-C3-O4 -69°; O2-C3-O4-C5 163°; C3-O4-C5-C6 -173°; O2-C3-C11-C12 68°; N13-C14-S15-C16 1° | 0.00
- 2: C1-O2-C3-O4 63°; O2-C3-O4-C5 71°; C3-O4-C5-C6 -10°; O2-C3-C11-C12 113°; N13-C14-S15-C16 0° | 0.03
- 3: C1-O2-C3-O4 -68°; O2-C3-O4-C5 159°; C3-O4-C5-C6 13°; O2-C3-C11-C12 61°; N13-C14-S15-C16 0° | 0.03
- 4: C1-O2-C3-O4 -60°; O2-C3-O4-C5 -77°; C3-O4-C5-C6 47°; O2-C3-C11-C12 11°; N13-C14-S15-C16 2° | 0.37
- 5: C1-O2-C3-O4 -60°; O2-C3-O4-C5 -76°; C3-O4-C5-C6 35°; O2-C3-C11-C12 0°; N13-C14-S15-C16 1° | 0.37

## COc1ccc(C[C@H](CN)CF)cc1

- 1: C1-O2-C3-C4 180°; C5-C6-C7-C8 80°; C6-C7-C8-C9 -176°; C7-C8-C9-N10 170°; C8-C9-N10-H25 167° | 0.00
- 2: C1-O2-C3-C4 -1°; C5-C6-C7-C8 81°; C6-C7-C8-C9 -177°; C7-C8-C9-N10 170°; C8-C9-N10-H25 167° | 0.15
- 3: C1-O2-C3-C4 -179°; C5-C6-C7-C8 -76°; C6-C7-C8-C9 -63°; C7-C8-C9-N10 -64°; C8-C9-N10-H25 162° | 0.24
- 4: C1-O2-C3-C4 179°; C5-C6-C7-C8 -100°; C6-C7-C8-C9 -172°; C7-C8-C9-N10 65°; C8-C9-N10-H25 74° | 0.62
- 5: C1-O2-C3-C4 -1°; C5-C6-C7-C8 -93°; C6-C7-C8-C9 63°; C7-C8-C9-N10 172°; C8-C9-N10-H25 174° | 0.63

## CC(=O)O[C@H](CB(O)O)C(F)(F)F

- 1: C1-C2-O4-C5 -172°; C2-O4-C5-C6 -110°; O4-C5-C6-B7 71°; C5-C6-B7-O8 -174°; C6-B7-O8-H20 -179°; hydrogen bond O9-H···O3 1.89 Å | 0.00
- 2: C1-C2-O4-C5 178°; C2-O4-C5-C6 -89°; O4-C5-C6-B7 -47°; C5-C6-B7-O8 -159°; C6-B7-O8-H20 -177° | 2.25

## C=C(C)/C=C/C=C\CCl

- 1: C1-C2-C4-C5 -180°; C4-C5-C6-C7 -179°; C6-C7-C8-Cl9 -117° | 0.00
- 2: C1-C2-C4-C5 -179°; C4-C5-C6-C7 40°; C6-C7-C8-Cl9 -102° | 2.13
- 3: C1-C2-C4-C5 -32°; C4-C5-C6-C7 179°; C6-C7-C8-Cl9 112° | 3.11
- 4: C1-C2-C4-C5 -35°; C4-C5-C6-C7 -39°; C6-C7-C8-Cl9 101° | 5.10
- 5: C1-C2-C4-C5 -35°; C4-C5-C6-C7 -41°; C6-C7-C8-Cl9 -132° | 5.83

## C=C(C)/C=C\C=C\CCl

- 1: C1-C2-C4-C5 -180°; C4-C5-C6-C7 178°; C6-C7-C8-Cl9 -118° | 0.00
- 2: C1-C2-C4-C5 46°; C4-C5-C6-C7 -176°; C6-C7-C8-Cl9 -117° | 0.31
- 3: C1-C2-C4-C5 -47°; C4-C5-C6-C7 176°; C6-C7-C8-Cl9 -116° | 0.35
- 4: C1-C2-C4-C5 -180°; C4-C5-C6-C7 180°; C6-C7-C8-Cl9 0° | 0.52
- 5: C1-C2-C4-C5 -46°; C4-C5-C6-C7 176°; C6-C7-C8-Cl9 2° | 1.20